# Computed conformers of CC(=O)Nc1c(N(C)C)cnnc1N(C)CNN (isolated molecules, atoms numbered as in the SMILES, hydrogens last, ±0.1 kcal/mol)

conformer  shape                                                                                                relative energy (kcal/mol)
1          C1-C2-N4-C5 -2°; C2-N4-C5-C6 61°; C5-C6-N7-C8 58°; N12-C13-N14-C15 11°; C13-N14-C16-N17 -138°        0.00
2          C1-C2-N4-C5 -170°; C2-N4-C5-C6 119°; C5-C6-N7-C8 155°; N12-C13-N14-C15 152°; C13-N14-C16-N17 75°     1.12
3          C1-C2-N4-C5 -10°; C2-N4-C5-C6 67°; C5-C6-N7-C8 -169°; N12-C13-N14-C15 23°; C13-N14-C16-N17 90°       1.34
4          C1-C2-N4-C5 12°; C2-N4-C5-C6 119°; C5-C6-N7-C8 160°; N12-C13-N14-C15 125°; C13-N14-C16-N17 -67°      1.57
5          C1-C2-N4-C5 168°; C2-N4-C5-C6 -116°; C5-C6-N7-C8 -155°; N12-C13-N14-C15 -161°; C13-N14-C16-N17 -78°  2.77